Bonds broken and formed (calculated, isolated molecules, 298.15 K, bond dissociation enthalpies in kJ/mol, ±2 kJ/mol)

ON=CC1CCC(C(F)F)C1 + F (hydrogen fluoride) -> ON=CF + FC(F)C1CCCC1 (difluoromethylcyclopentane)
Broken: C-C in ON=CC1CCC(C(F)F)C1 394.6, F-H in F (hydrogen fluoride) 570.3
Formed: C-F in ON=CF 499.8, C-H in FC(F)C1CCCC1 (difluoromethylcyclopentane) 402.7
ΔH = 964.9 - 902.5 = 62.4 kJ/mol